## Calculated tautomers (gas phase, 298.15 K, ±0.4 kcal/mol)

tautomer A: tautomer B; ΔH (A to B) (kcal/mol); ΔG (A to B) (kcal/mol)
NCC1=CN=CC(=S)C1: NCc1cncc(S)c1; -26.0; -26.2
C=C(O)CC1CCN=N1: CC(=O)CC1CCN=N1; -10.5; -11.9
CC(O)=CC1CCN=N1: CC(=O)CC1CCN=N1; -8.1; -9.2